**Tautomeric equilibria (computed, isolated molecules, 298.15 K, ±0.7 kcal/mol)**

tautomer A: tautomer B; ΔH (A to B) (kcal/mol); ΔG (A to B) (kcal/mol)
O=C(CC(O)=[N+]([O-])O)Cc1ccco1: O=C(Cc1ccco1)CC(O)[N+](=O)[O-]; -8.9; -9.0
[O-][N+](O)=C(O)CC(O)=Cc1ccco1: O=C(Cc1ccco1)CC(O)[N+](=O)[O-]; -14.1; -13.7
O=C(CC(=O)[NH+]([O-])O)Cc1ccco1: O=C(Cc1ccco1)CC(O)[N+](=O)[O-]; -19.6; -19.3
O=C(C=C(O)Cc1ccco1)[NH+]([O-])O: O=C(Cc1ccco1)CC(O)[N+](=O)[O-]; -16.4; -16.2
O=C(O)C(O)CC(O)=Cc1cccs1: O=C(Cc1cccs1)CC(O)C(=O)O; -5.9; -5.9
O=C(CC(O)=C(O)O)Cc1cccs1: O=C(Cc1cccs1)CC(O)C(=O)O; -23.2; -21.9
O=C(CC(O)=Cc1cccs1)C(O)O: O=C(Cc1cccs1)CC(O)C(=O)O; -22.6; -21.8
OC(O)=CC(O)=CC(O)Cc1ccccc1: O=C(O)CC(=O)CC(O)Cc1ccccc1; -23.4; -22.7
O=C(O)C=C(O)CC(O)Cc1ccccc1: O=C(O)CC(=O)CC(O)Cc1ccccc1; 0.3; 0.8
O=C(C=C(O)O)CC(O)Cc1ccccc1: O=C(O)CC(=O)CC(O)Cc1ccccc1; -3.8; -4.0
O=C(O)CC(O)=CC(O)Cc1ccccc1: O=C(O)CC(=O)CC(O)Cc1ccccc1; -8.9; -8.1
O=C(O)CC=C(O)CC(O)c1ccccc1: O=C(O)CCC(=O)CC(O)c1ccccc1; -11.5; -11.6
OC(O)=CC=C(O)CC(O)c1ccccc1: O=C(O)CCC(=O)CC(O)c1ccccc1; -29.0; -29.6
O=C(CC=C(O)O)CC(O)c1ccccc1: O=C(O)CCC(=O)CC(O)c1ccccc1; -24.6; -25.0
O=C(O)CCC(O)=CC(O)c1ccccc1: O=C(O)CCC(=O)CC(O)c1ccccc1; -12.5; -12.6